Computed conformers (isolated molecules, atoms numbered as in the SMILES, hydrogens last, ±0.1 kcal/mol)

**O=S(=O)(N[C@H]1C[C@@H]2CC[C@H]2C[C@H]2CSCC[C@H]21)c1cnn[nH]1**

conformer: shape | energy above the lowest (kcal/mol)
- 1: O1-S2-N4-C5 52°; S2-N4-C5-C6 134°; O1-S2-C18-C19 -180°; C11 on C12 axial; C5 on C17 equatorial | 0.00
- 2: O1-S2-N4-C5 180°; S2-N4-C5-C6 141°; O1-S2-C18-C19 -38°; C11 on C12 axial; C5 on C17 equatorial | 0.13
- 3: O1-S2-N4-C5 46°; S2-N4-C5-C6 90°; O1-S2-C18-C19 174°; C11 on C12 equatorial; C5 on C17 axial | 4.02
- 4: O1-S2-N4-C5 -179°; S2-N4-C5-C6 101°; O1-S2-C18-C19 -161° | 6.17

**O=S(=O)(N[C@H]1C[C@H]2CC[C@H]2CC[C@@H]1C(F)F)C1CCSCC1**

- 1: O1-S2-N4-C5 -144°; S2-N4-C5-C6 81°; C12-C13-C14-F15 -86°; O1-S2-C17-C18 81°; S2 on C17 axial | 0.00
- 2: O1-S2-N4-C5 149°; S2-N4-C5-C6 132°; C12-C13-C14-F15 44°; O1-S2-C17-C18 -60°; S2 on C17 equatorial | 0.65
- 3: O1-S2-N4-C5 -124°; S2-N4-C5-C6 70°; C12-C13-C14-F15 163°; O1-S2-C17-C18 -179°; S2 on C17 axial | 1.12
- 4: O1-S2-N4-C5 -149°; S2-N4-C5-C6 78°; C12-C13-C14-F15 30°; O1-S2-C17-C18 79°; S2 on C17 axial | 1.41
- 5: O1-S2-N4-C5 -180°; S2-N4-C5-C6 109°; C12-C13-C14-F15 64°; O1-S2-C17-C18 48° | 2.61

**O=S(=O)(N[C@H]1C[C@H]2CC[C@@H]2CC[C@H]1C(F)F)C1CCSCC1**

- 1: O1-S2-N4-C5 -16°; S2-N4-C5-C6 80°; C12-C13-C14-F15 177°; O1-S2-C17-C18 174° | 0.00
- 2: O1-S2-N4-C5 8°; S2-N4-C5-C6 152°; C12-C13-C14-F15 -42°; O1-S2-C17-C18 68°; S2 on C17 equatorial | 0.86
- 3: O1-S2-N4-C5 3°; S2-N4-C5-C6 76°; C12-C13-C14-F15 -58°; O1-S2-C17-C18 -178° | 0.92
- 4: O1-S2-N4-C5 20°; S2-N4-C5-C6 141°; C12-C13-C14-F15 -175°; O1-S2-C17-C18 -173° | 0.94
- 5: O1-S2-N4-C5 -137°; S2-N4-C5-C6 81°; C12-C13-C14-F15 -176°; O1-S2-C17-C18 -169° | 1.21

**O=S(=O)(N[C@H]1C[C@H]2CCC[C@@H](NO)[C@H]2C1)[C@]12CC[C@@H]1CCNC2**

- 1: O1-S2-N4-C5 79°; S2-N4-C5-C6 168°; C10-C11-N12-O13 -166°; C11-N12-O13-H37 -125°; O1-S2-C16-C17 -43°; C6 on C7 equatorial; N12 on C11 equatorial; C15 on C14 axial; S2 on C16 axial; C17 on C16 equatorial; C18 on C19 equatorial; hydrogen bond N4-H···N22 1.95 Å | 0.00
- 2: O1-S2-N4-C5 5°; S2-N4-C5-C6 157°; C10-C11-N12-O13 -75°; C11-N12-O13-H37 127°; O1-S2-C16-C17 173°; hydrogen bond N22-H···O1 2.13 Å | 0.01
- 3: O1-S2-N4-C5 5°; S2-N4-C5-C6 164°; C10-C11-N12-O13 -69°; C11-N12-O13-H37 126°; O1-S2-C16-C17 173°; hydrogen bond N22-H···O1 2.13 Å | 0.43
- 4: O1-S2-N4-C5 44°; S2-N4-C5-C6 -177°; C10-C11-N12-O13 176°; C11-N12-O13-H37 127°; O1-S2-C16-C17 62°; C6 on C7 equatorial; N12 on C11 equatorial; C15 on C14 axial; S2 on C16 axial; C17 on C16 equatorial; C18 on C19 equatorial | 0.70
- 5: O1-S2-N4-C5 -128°; S2-N4-C5-C6 171°; C10-C11-N12-O13 -74°; C11-N12-O13-H37 126°; O1-S2-C16-C17 127°; C6 on C7 equatorial; N12 on C11 equatorial; C15 on C14 axial; S2 on C16 axial; C17 on C16 equatorial; C18 on C19 equatorial | 1.68

**O=S(=O)(N[C@H]1C[C@H]2CCC[C@@H](NO)[C@H]2C1)[C@@]12CC[C@H]1CCNC2**

- 1: O1-S2-N4-C5 -133°; S2-N4-C5-C6 75°; C10-C11-N12-O13 -73°; C11-N12-O13-H37 126°; O1-S2-C16-C17 -41°; C6 on C7 equatorial; N12 on C11 equatorial; C15 on C14 axial; S2 on C16 axial; C17 on C16 equatorial; C18 on C19 equatorial; hydrogen bond N22-H···O3 2.12 Å | 0.00
- 2: O1-S2-N4-C5 130°; S2-N4-C5-C6 165°; C10-C11-N12-O13 176°; C11-N12-O13-H37 127°; O1-S2-C16-C17 180°; C6 on C7 equatorial; N12 on C11 equatorial; C15 on C14 axial; S2 on C16 axial; C17 on C16 equatorial; C18 on C19 equatorial; hydrogen bond N22-H···O1 2.11 Å | 0.27
- 3: O1-S2-N4-C5 -131°; S2-N4-C5-C6 75°; C10-C11-N12-O13 -57°; C11-N12-O13-H37 -125°; O1-S2-C16-C17 -41°; C6 on C7 equatorial; N12 on C11 equatorial; C15 on C14 axial; S2 on C16 axial; C17 on C16 equatorial; C18 on C19 equatorial; hydrogen bond N22-H···O3 2.12 Å | 0.38
- 4: O1-S2-N4-C5 -63°; S2-N4-C5-C6 161°; C10-C11-N12-O13 47°; C11-N12-O13-H37 120°; O1-S2-C16-C17 88°; C6 on C7 equatorial; N12 on C11 equatorial; C15 on C14 axial; S2 on C16 axial; C17 on C16 equatorial; C18 on C19 equatorial; hydrogen bond N4-H···N22 2.03 Å | 2.52

**O=S(=O)(N[C@H]1C[C@H]2CCC[C@@H](NO)[C@H]2C1)[C@@]12CC[C@@H]1CCNC2**

- 1: O1-S2-N4-C5 -67°; S2-N4-C5-C6 81°; C10-C11-N12-O13 -166°; C11-N12-O13-H37 -124°; O1-S2-C16-C17 84°; hydrogen bond N4-H···N22 2.18 Å | 0.00
- 2: O1-S2-N4-C5 -71°; S2-N4-C5-C6 75°; C10-C11-N12-O13 66°; C11-N12-O13-H37 -124°; O1-S2-C16-C17 84°; hydrogen bond N4-H···N22 2.24 Å | 1.76
- 3: O1-S2-N4-C5 -61°; S2-N4-C5-C6 164°; C10-C11-N12-O13 68°; C11-N12-O13-H37 -124°; O1-S2-C16-C17 84°; hydrogen bond N4-H···N22 2.17 Å | 2.13
- 4: O1-S2-N4-C5 8°; S2-N4-C5-C6 158°; C10-C11-N12-O13 -167°; C11-N12-O13-H37 -125°; O1-S2-C16-C17 -170° | 3.80
- 5: O1-S2-N4-C5 13°; S2-N4-C5-C6 84°; C10-C11-N12-O13 175°; C11-N12-O13-H37 126°; O1-S2-C16-C17 -30° | 4.25